Computed enthalpies of homolysis of COC(=O)CNC(=O)NCN (gas phase, 298.15 K, ±0.5 kcal/mol)

bond	radicals formed	enthalpy of homolysis (kcal/mol)
C-O	methyl radical, [CH3] + NCNC(=O)NCC([O])=O	89.5
C-O	methoxy radical, C[O] + NCNC(=O)NC[C]=O	101.5
C-C	CO[C]=O + [CH2]NC(=O)NCN	87.9
C-N	[CH2]C(=O)OC + [NH]C(=O)NCN	87.3
C-N	COC(=O)C[NH] + NCN[C]=O	94.8
C-N	COC(=O)CN[C]=O + [NH]CN	95.3
C-N	COC(=O)CNC([NH])=O + [CH2]N	88.1
C-N	[CH2]NC(=O)NCC(=O)OC + amino radical, [NH2]	83.6
C-H	[CH2]OC(=O)CNC(=O)NCN + hydrogen atom, [H]	100.0
C-H	COC(=O)[CH]NC(=O)NCN + hydrogen atom, [H]	83.3
N-H	COC(=O)C[N]C(=O)NCN + hydrogen atom, [H]	104.2
N-H	COC(=O)CNC(=O)[N]CN + hydrogen atom, [H]	103.4
C-H	COC(=O)CNC(=O)N[CH]N + hydrogen atom, [H]	92.6
N-H	COC(=O)CNC(=O)NC[NH] + hydrogen atom, [H]	102.7